# Geometry, computed (gas phase, Å, at the energy minimum)

## C1CO[C@@H]2CC[C@H]3CC[C@@]32C1, C10H16O

Rotational constants (GHz): 1.678, 1.155, 0.829

27
C10H16O
H 0.2631 2.0676 0.0981
H -0.1894 -2.0872 1.8672
C 1.6382 1.0164 -1.2503
H -0.5940 -0.2667 -2.4972
H -2.1599 -0.7306 2.5249
C -2.2777 -0.2101 -0.9432
H 2.1527 1.9281 -1.5607
C -0.0187 -1.0194 2.0090
O 1.9989 -0.8463 0.3970
C 0.7610 -0.3684 0.8609
H 1.5209 0.3984 -2.1424
C -1.3928 -0.2563 1.9157
C -1.5603 -0.4341 0.4094
H -1.2777 0.7819 2.2319
H 0.4882 -0.8720 2.9611
C 0.2203 1.3406 -0.7150
H -3.1603 -0.8085 -1.1566
C -0.2540 -0.0437 -0.2506
H -0.3774 1.7741 -1.5182
H 3.4456 -0.0924 -0.8127
C -0.8978 -0.6890 -1.5411
H -1.4909 -1.5310 0.3633
H 2.9222 0.9851 0.4934
C 2.5777 0.2805 -0.2731
H 0.9682 0.6240 1.2931
H -2.4616 0.8342 -1.1884
H -0.8446 -1.7755 -1.5753

## C1CO[C@@H]2CC[C@@H]3CCNC[C@@]32C1, C11H19NO

Rotational constants (GHz): 1.328, 0.746, 0.600

32
C11H19NO
C 1.3460 1.6936 0.7819
H 0.0146 -0.6534 2.0507
H -0.1453 0.2001 -2.1355
H 1.4121 0.2876 -1.3609
C -0.1257 1.4698 0.4812
H 1.7007 -3.2877 -0.8520
C -2.0995 2.1363 -0.4907
H 2.5329 -1.7569 -0.6699
H 1.7169 -2.4659 1.5419
H -0.1666 -2.1361 -1.6844
H -2.1177 -0.3094 0.9945
H -2.1968 0.5584 -1.9382
N 0.7087 -1.6292 -1.6254
C 0.6058 -0.6592 1.1293
C -2.4481 0.7044 -0.8873
C 1.5533 -2.2368 -0.6037
H -0.6848 1.5481 1.4294
C -0.2304 0.0142 0.0332
H -1.8932 -1.3382 -0.4099
H 1.4944 2.4952 1.5018
C 0.9927 -2.0993 0.8095
H -2.5298 2.3612 0.4942
H 0.1062 -2.7349 0.8958
C 1.8043 0.3122 1.3163
O -0.6966 2.3713 -0.4393
H 1.8731 1.9711 -0.1295
H 2.6755 -0.0419 0.7661
H -3.5284 0.5746 -0.8007
H -2.5018 2.8459 -1.2102
C -1.7154 -0.3315 -0.0237
H 2.0941 0.3603 2.3647
C 0.4486 -0.2239 -1.3290

## C1CO[C@@H]2CC[C@@H]3CCNC[C@]32C1, C11H19NO

Rotational constants (GHz): 1.333, 0.744, 0.596

32
C11H19NO
C 0.4887 0.2807 2.4483
C 1.4320 -1.0399 -0.2849
C 0.7407 1.4523 -0.1417
H 1.4560 1.5592 -0.9599
H 1.9693 -0.7562 -1.2044
H -1.3349 0.2200 1.3290
H 1.4363 2.1587 2.9781
H -1.8495 -1.7229 -0.4971
H -1.9479 1.4401 -2.0525
H -0.9941 2.6703 0.3778
H -2.3581 0.9389 -0.4237
H -0.1685 2.3171 2.2595
H -0.0300 0.1528 3.4001
H -0.4835 -3.5054 -1.5330
H 0.4011 -2.2972 -2.4752
C -0.6362 -0.1005 -1.2383
H -0.5262 -1.3381 1.4296
C 0.7703 1.7515 2.2200
H -1.8949 -1.5411 -2.2512
H 1.5339 -3.0738 -0.4486
H 2.1555 -1.0536 0.5304
C -0.1023 -2.4849 -1.5132
C -1.2462 -1.4816 -1.3750
H -0.0123 0.0592 -2.1300
O 1.4297 1.9696 0.9838
N 0.8184 -2.3639 -0.3856
H -0.3582 2.9994 -1.2161
H 1.4353 -0.2582 2.5189
C 0.3255 -0.0190 -0.0468
C -0.3579 -0.2702 1.3054
C -1.5233 1.1358 -1.0969
C -0.5686 2.2010 -0.5073

## C1CO[C@@H]2CCC[C@H]2C1, C8H14O

Rotational constants (GHz): 3.054, 1.422, 1.045

23
C8H14O
C 1.4540 0.9788 -1.5531
C -0.8883 1.3464 1.2851
H -1.1860 -1.9804 1.5171
C 0.6160 -1.3092 -0.9014
H -0.1510 -1.3375 -1.6823
C 0.0523 -0.6218 0.3259
H -1.4647 2.2563 1.1339
H 0.7227 1.0853 -2.3654
O 0.9154 1.5511 -0.3678
C -0.2381 0.8381 0.0152
C -1.7551 0.1469 1.7436
H -1.9785 -1.2909 0.1090
C -1.2747 -1.0771 0.9163
H 2.1945 -0.8721 -2.3342
H 2.6254 -0.5709 -0.6539
H -1.6319 -0.0303 2.8101
H -0.1015 1.5628 2.0081
H -2.8131 0.3375 1.5748
H -0.9667 0.8709 -0.8125
H 0.8147 -0.6234 1.1141
H 2.3309 1.5717 -1.8035
C 1.8169 -0.4916 -1.3835
H 0.9067 -2.3406 -0.6956

## C1CO[C@@H]2CCCNCC[C@H]2C1, C10H19NO

Rotational constants (GHz): 1.703, 0.680, 0.535

31
C10H19NO
C 2.2966 -1.0825 -1.7458
H -0.3044 -1.3204 1.8002
C -2.6392 -0.6544 1.2036
H 3.1263 0.7166 -2.5704
C 0.0288 1.5037 0.8523
H 1.6733 -0.8293 0.6914
H 3.1293 -1.1974 -1.0384
H -1.6801 -0.7727 -0.7234
C 0.4875 0.6345 -0.3202
H -2.2028 -2.2965 -0.0826
H -2.9776 -1.3814 1.9442
C -1.4733 1.5317 1.1555
H 0.3187 2.5332 0.6212
H 1.4275 0.4463 -2.9574
H -2.5750 0.7362 2.6673
N -1.9593 0.4021 1.9421
C 1.7416 1.2186 -0.9752
H 1.5499 2.2471 -1.2873
H -1.6683 2.4378 1.7309
C -1.7283 -1.3556 0.1957
C -0.3192 -1.5966 0.7462
H -3.5306 -0.2866 0.6755
H -0.0480 -2.6495 0.6770
O 1.1056 -1.5526 -1.1442
C 0.7844 -0.8254 0.0403
H 2.5457 1.2555 -0.2320
C 2.1742 0.3705 -2.1637
H 0.5629 1.2286 1.7660
H -2.0305 1.6346 0.2135
H -0.2989 0.6335 -1.0814
H 2.4832 -1.7298 -2.6008